## Conformers (calculated, isolated molecules, atoms numbered as in the SMILES, hydrogens last, ±0.1 kcal/mol)

### SN1CCN(Cc2ccccc2)CC1

conformer: shape, energy above the lowest (kcal/mol)
- 1: H15-S1-N2-C3 -64°; C4-N5-C6-C7 66°; N5-C6-C7-C8 -121°; S1 on N2 equatorial; C6 on N5 equatorial, 0.00
- 2: H15-S1-N2-C3 -64°; C4-N5-C6-C7 -63°; N5-C6-C7-C8 -89°; S1 on N2 equatorial; C6 on N5 equatorial, 1.30
- 3: H15-S1-N2-C3 118°; C4-N5-C6-C7 66°; N5-C6-C7-C8 54°; S1 on N2 equatorial; C6 on N5 equatorial, 2.59

### SN1CCN(Cl)CC1

- 1: H9-S1-N2-C3 64°; S1 on N2 equatorial; Cl6 on N5 axial, 0.00
- 2: H9-S1-N2-C3 66°; S1 on N2 axial; Cl6 on N5 equatorial, 0.47
- 3: H9-S1-N2-C3 -118°; S1 on N2 axial; Cl6 on N5 equatorial, 1.90
- 4: H9-S1-N2-C3 -66°; S1 on N2 axial; Cl6 on N5 axial, 2.36
- 5: H9-S1-N2-C3 117°; S1 on N2 axial; Cl6 on N5 axial, 3.64

### SN1CCN(S)CC1

- 1: H9-S1-N2-C3 -64°; C4-N5-S6-H14 -64°; S1 on N2 equatorial; S6 on N5 equatorial, 0.00
- 2: H9-S1-N2-C3 -64°; C4-N5-S6-H14 118°; S1 on N2 equatorial; S6 on N5 equatorial, 2.58
- 3: H9-S1-N2-C3 118°; C4-N5-S6-H14 64°; S1 on N2 axial; S6 on N5 equatorial, 3.35
- 4: H9-S1-N2-C3 118°; C4-N5-S6-H14 118°; S1 on N2 equatorial; S6 on N5 equatorial, 5.13

### c1ccc(CN2CCN(C3CC3)CC2)cc1

- 1: C3-C4-C5-N6 -124°; C4-C5-N6-C7 -171°; C8-N9-C10-C11 -153°; C5 on N6 equatorial; C10 on N9 equatorial, 0.00
- 2: C3-C4-C5-N6 -89°; C4-C5-N6-C7 63°; C8-N9-C10-C11 -153°; C5 on N6 equatorial; C10 on N9 equatorial, 1.35
- 3: C3-C4-C5-N6 136°; C4-C5-N6-C7 170°; C8-N9-C10-C11 -151°; C5 on N6 equatorial; C10 on N9 axial, 2.80
- 4: C3-C4-C5-N6 -56°; C4-C5-N6-C7 172°; C8-N9-C10-C11 -148°; C5 on N6 equatorial; C10 on N9 equatorial, 4.25
- 5: C3-C4-C5-N6 -56°; C4-C5-N6-C7 -66°; C8-N9-C10-C11 151°; C5 on N6 equatorial; C10 on N9 equatorial, 4.27

### c1ccc(N2CCN(c3ccccc3)CC2)cc1

- 1: C3-C4-N5-C6 -174°; C7-N8-C9-C10 -150°, 0.00
- 2: C3-C4-N5-C6 177°; C7-N8-C9-C10 -31°, 0.03
- 3: C3-C4-N5-C6 14°; C7-N8-C9-C10 -164°, 0.19
- 4: C3-C4-N5-C6 -30°; C7-N8-C9-C10 -180°, 1.60

### Br[C@H]1CN(C2CC2)CCO1

- 1: C3-N4-C5-C6 -153°; Br1 on C2 equatorial; C5 on N4 equatorial, 0.00
- 2: C3-N4-C5-C6 -22°; Br1 on C2 equatorial; C5 on N4 equatorial, 4.11
- 3: C3-N4-C5-C6 72°; Br1 on C2 equatorial; C5 on N4 equatorial, 4.18
- 4: C3-N4-C5-C6 153°, 4.26